## Computed reaction enthalpies from bond strengths (gas phase, 298.15 K, bond dissociation enthalpies in kcal/mol, machine-learned potential, ±0.6 kcal/mol)

OC=CCCc1ccccc1 + OO (hydrogen peroxide) → O (water) + OC=C(O)CCc1ccccc1; broken H-C in OC=CCCc1ccccc1 111.1, O-O in OO (hydrogen peroxide) 50.1; formed H-O in O (water) 118.6, C-O in OC=C(O)CCc1ccccc1 109.8; ΔH 161.2 - 228.4 = -67.2 kcal/mol

OCC=CBr + OO (hydrogen peroxide) → O (water) + OCC(O)=CBr; broken H-C in OCC=CBr 107.2, O-O in OO (hydrogen peroxide) 50.1; formed H-O in O (water) 118.6, C-O in OCC(O)=CBr 110.2; ΔH 157.3 - 228.8 = -71.5 kcal/mol

OCC=CCCc1ccccc1 + Cl (hydrogen chloride) → ClCc1ccccc1 (chloromethylbenzene) + CC=CCO; broken C-C in OCC=CCCc1ccccc1 64.2, Cl-H in Cl (hydrogen chloride) 103.0; formed C-Cl in ClCc1ccccc1 (chloromethylbenzene) 71.6, C-H in CC=CCO 87.5; ΔH 167.2 - 159.1 = 8.1 kcal/mol